# Computed conformers (gas phase, atoms numbered as in the SMILES, hydrogens last, ±0.004 eV)

## O=C1O[C@@H]([N+](=O)[O-])C[C@@H]1Cl

conformer: shape, relative energy (eV)
1: O3-C4-N5-O6 39°, 0.000
2: O3-C4-N5-O6 44°, 0.090

## O=C1O[C@@H]([N+](=O)[O-])C[C@H]1Cl

1: O3-C4-N5-O6 9°, 0.000
2: O3-C4-N5-O6 -143°, 0.074